Deprotonation enthalpies, calculated (gas phase, 298.15 K, from a machine-learned potential, ±0.5 kcal/mol)

CCC1CCC(C=O)C1

ion formed: atom, deprotonation enthalpy (kcal/mol)
CCC1CC[C-](C=O)C1: C, 364.7

CSC1CCC(C=O)C1

CSC1CC[C-](C=O)C1: C, 362.6

CSC1CCC(CO)C1

CSC1CCC(C[O-])C1: O, 368.5